## Torsional energies (computed, isolated molecules, the rest relaxed at each angle, atoms numbered as in the SMILES, hydrogens last, machine-learned potential, ±0.1 kcal/mol)

### C#C/C=C/C(C)=O

C3-C4-C5-C6 angle (degrees): energy (kcal/mol)
0: 0.0
60: 3.8
120: 3.6
180: 0.0
240: 3.6
300: 3.8

### O=C/C=C/C=C/Br

0: 3.6
60: 4.5
120: 5.8
180: 0.0
240: 5.8
300: 4.5